Reaction energies (calculated, isolated molecules, 298.15 K, machine-learned potential, ±0.9 kcal/mol)

{"reaction": "CC(=O)CC=Cc1cccc(C(=O)O)c1 + methane, C = C=CCC(C)=O + Cc1cccc(C(=O)O)c1", "delta_h_kcal_per_mol": 7.3, "gibbs_energy_of_reaction_kcal_per_mol": 4.1}
{"reaction": "CC(=O)CC=Cc1cccc(C(=O)O)c1 + hydrogen cyanide, C#N = CC(O)(C#N)CC=Cc1cccc(C(=O)O)c1", "delta_h_kcal_per_mol": -12.6, "gibbs_energy_of_reaction_kcal_per_mol": -0.3}